**Computed conformers of CN1CCC[C@@H](CC[C@H]2CCCCS2)[C@@]1(Br)C(=O)C(F)(F)F (gas phase, atoms numbered as in the SMILES, hydrogens last, from a machine-learned potential, ±0.1 kcal/mol)**

conformer  shape                                                                                              energy above the lowest (kcal/mol)
1          C5-C6-C7-C8 -54°; C6-C7-C8-C9 -165°; C7-C8-C9-C10 -51°; C6-C15-C17-O18 117°; C15-C17-C19-F20 16°   0.00
2          C5-C6-C7-C8 -137°; C6-C7-C8-C9 178°; C7-C8-C9-C10 180°; C6-C15-C17-O18 105°; C15-C17-C19-F20 149°  0.24
3          C5-C6-C7-C8 -55°; C6-C7-C8-C9 -71°; C7-C8-C9-C10 -46°; C6-C15-C17-O18 118°; C15-C17-C19-F20 -110°  0.57
4          C5-C6-C7-C8 -81°; C6-C7-C8-C9 173°; C7-C8-C9-C10 179°; C6-C15-C17-O18 5°; C15-C17-C19-F20 15°      3.20
5          C5-C6-C7-C8 -61°; C6-C7-C8-C9 103°; C7-C8-C9-C10 72°; C6-C15-C17-O18 114°; C15-C17-C19-F20 139°    3.43